# Isomers of C13H14O4, calculated (isolated molecules, 298.15 K, machine-learned potential, ±0.3 kcal/mol)

| isomer | ΔH relative to the lowest isomer listed (kcal/mol) |
| --- | --- |
| COc1ccc(CC(=O)/C=C\CC(=O)O)cc1 | 0.2 |
| COc1ccc(CC(=O)/C=C/CC(=O)O)cc1 | 0.0 |